**Geometry and vibrations, calculated (gas phase, Å, at the energy minimum)**

C[Si](C)(C)C(=O)C(=O)c1ccccc1, C11H14O2Si

28
C[Si](C)(C)C(=O)C(=O)c1ccccc1 C11H14O2Si
H -1.7464 3.7715 1.9301
H -3.0678 0.9221 2.3746
C -2.3497 0.4949 1.6725
C 0.8621 -0.6276 -2.3739
H 1.5647 -3.1998 -4.4653
H 1.5118 -4.4428 -2.3264
C 1.0647 -2.7072 -1.1549
H 1.0305 -3.2298 -0.2097
O 0.3775 -1.2900 1.1633
C -1.1356 3.2789 1.1721
C 1.3301 -3.3777 -2.3377
H -0.4935 1.8298 4.0791
C 0.1196 1.4210 3.2739
H -2.1401 -0.5292 1.9783
C 0.8320 -1.3281 -1.1658
Si -0.7900 1.5144 1.6515
H -1.6674 3.3349 0.2217
C 0.3852 0.8545 0.2645
H 0.6940 0.4377 -2.3866
H -0.2051 3.8364 1.0660
C 1.1233 -1.3070 -3.5588
H -2.8249 0.4692 0.6908
O 1.0864 1.6013 -0.3973
H 0.3642 0.3876 3.5154
H 1.1460 -0.7652 -4.4933
H 1.0459 1.9948 3.2339
C 1.3595 -2.6764 -3.5419
C 0.5232 -0.6682 0.1239

Frequencies (harmonic, cm-1): 21, 32, 41, 100, 124, 138, 142, 153, 161, 163, 173, 205, 209, 237, 275, 328, 387, 407, 445, 460, 613, 622, 633, 676, 687, 696, 704, 712, 717, 764, 776, 799, 831, 866, 872, 874, 895, 958, 1002, 1016, 1017, 1047, 1095, 1105, 1176, 1200, 1286, 1289, 1295, 1300, 1334, 1356, 1455, 1460, 1462, 1467, 1469, 1480, 1483, 1528, 1626, 1646, 1688, 1703, 3030, 3031, 3032, 3108, 3111, 3114, 3123, 3128, 3131, 3184, 3196, 3204, 3212, 3230
Zero-point energy: 5.995 eV
Entropy at 298.15 K (vibrations below 60 cm^-1 counted as 60): 533.4 J/(mol K)
Rotational constants (GHz): 1.398, 0.319, 0.291

Cc1ccc(C(=O)C(=O)C(C)C)cc1, C12H14O2

28
Cc1ccc(C(=O)C(=O)C(C)C)cc1 C12H14O2
C 1.4180 -0.3454 3.0417
H 2.2852 0.2106 4.9205
H -2.4662 0.2982 -2.6159
C 1.0630 0.3366 0.7435
C -0.3146 0.1830 0.8995
C 1.9154 0.0707 1.8094
C -0.8218 -0.2403 2.1327
H -1.3560 -1.6372 -3.6953
H 2.9827 0.1929 1.6812
H 2.0569 -1.5205 4.7214
C -1.0457 1.0985 -4.0338
H 1.4697 0.6735 -0.1976
C -0.8944 -1.1315 -2.8491
C 0.0349 -0.4987 3.1871
H 0.1873 -1.1629 -2.9851
C -1.3862 0.3178 -2.7782
H -1.1465 -1.6888 -1.9472
O -2.4673 0.1877 -0.0929
H -0.3656 -0.8281 4.1371
H -1.8904 -0.3626 2.2379
H 3.3691 -0.6992 3.8709
C -0.7929 0.9650 -1.5511
H 0.0321 1.1228 -4.1909
O -0.0264 1.9024 -1.5744
H -1.5100 0.6302 -4.9004
C 2.3365 -0.6063 4.1999
C -1.2749 0.4042 -0.2046
H -1.3921 2.1275 -3.9662

Frequencies (harmonic, cm-1): 23, 27, 37, 53, 98, 131, 168, 208, 218, 248, 262, 278, 307, 351, 370, 408, 410, 442, 491, 614, 623, 648, 706, 731, 786, 803, 844, 859, 866, 928, 939, 979, 982, 1002, 1011, 1039, 1064, 1098, 1117, 1134, 1159, 1203, 1212, 1243, 1308, 1328, 1334, 1342, 1380, 1409, 1418, 1425, 1440, 1492, 1495, 1496, 1500, 1512, 1516, 1548, 1617, 1657, 1715, 1758, 3035, 3041, 3046, 3058, 3108, 3112, 3122, 3124, 3132, 3132, 3176, 3182, 3207, 3221
Zero-point energy: 6.293 eV
Entropy at 298.15 K (vibrations below 60 cm^-1 counted as 60): 503.2 J/(mol K)
Rotational constants (GHz): 1.702, 0.343, 0.318

Cc1ccc(C(=O)C(=O)C(N)=O)cc1, C10H9NO3

23
Cc1ccc(C(=O)C(=O)C(N)=O)cc1 C10H9NO3
C -3.4864 2.1006 -0.2412
C 0.2903 1.8347 -0.0252
C -1.9249 0.1684 0.1807
H -3.5667 2.6493 -1.1788
C 1.8317 -0.0575 0.3723
C -2.1104 1.5239 -0.0772
H -3.7107 2.7977 0.5663
O 2.5683 -1.8561 -1.6859
C -0.9835 2.3492 -0.1784
H -0.5268 -1.4134 0.5430
C 2.0432 -1.5503 0.6167
O 1.8371 -2.0679 1.6889
H 1.1646 2.4647 -0.1081
H -1.1161 3.4034 -0.3840
C -0.6480 -0.3589 0.3354
O 2.8411 0.6145 0.3495
C 0.4649 0.4722 0.2340
H 2.9848 -3.8612 0.7182
C 2.6055 -2.3337 -0.5708
H -2.7858 -0.4816 0.2609
N 3.0674 -3.5506 -0.2329
H -4.2435 1.3198 -0.2351
H 3.4040 -4.1673 -0.9483

Frequencies (harmonic, cm-1): 16, 22, 36, 56, 101, 118, 152, 226, 261, 291, 311, 336, 351, 406, 409, 464, 489, 511, 602, 638, 643, 656, 706, 757, 804, 824, 843, 860, 920, 972, 1001, 1010, 1039, 1065, 1089, 1131, 1138, 1204, 1242, 1307, 1338, 1343, 1403, 1418, 1442, 1494, 1502, 1551, 1610, 1621, 1659, 1730, 1762, 1785, 3043, 3110, 3133, 3178, 3180, 3196, 3207, 3599, 3740
Zero-point energy: 4.715 eV
Entropy at 298.15 K (vibrations below 60 cm^-1 counted as 60): 489.8 J/(mol K)
Rotational constants (GHz): 1.617, 0.360, 0.338